# Conformers (calculated, isolated molecules, atoms numbered as in the SMILES, hydrogens last, machine-learned potential, ±0.4 kJ/mol)

## C#CCC/C(=N\C)NC(C)=O

conformer: shape, energy above the lowest (kJ/mol)
1: C2-C3-C4-C5 -59°; C3-C4-C5-N6 109°; C4-C5-N8-C9 -13°; C5-N8-C9-C10 -177°, 0.0
2: C2-C3-C4-C5 -59°; C3-C4-C5-N6 109°; C4-C5-N8-C9 -13°; C5-N8-C9-C10 -174°, 0.0
3: C2-C3-C4-C5 -174°; C3-C4-C5-N6 96°; C4-C5-N8-C9 5°; C5-N8-C9-C10 179°, 2.9
4: C2-C3-C4-C5 -60°; C3-C4-C5-N6 -78°; C4-C5-N8-C9 16°; C5-N8-C9-C10 179°, 9.8
5: C2-C3-C4-C5 180°; C3-C4-C5-N6 93°; C4-C5-N8-C9 173°; C5-N8-C9-C10 -1°, 12.5

## C=C[C@@H](C#N)N/C=C/c1ccc(C#N)cc1

1: C1-C2-C3-C4 -5°; C2-C3-N6-C7 170°; C3-N6-C7-C8 -8°; C7-C8-C9-C10 21°, 0.0
2: C1-C2-C3-C4 -2°; C2-C3-N6-C7 168°; C3-N6-C7-C8 143°; C7-C8-C9-C10 -21°, 4.8
3: C1-C2-C3-C4 1°; C2-C3-N6-C7 -64°; C3-N6-C7-C8 -151°; C7-C8-C9-C10 175°, 6.1
4: C1-C2-C3-C4 11°; C2-C3-N6-C7 -70°; C3-N6-C7-C8 9°; C7-C8-C9-C10 158°, 6.7

## COc1ccc(CC(=O)C[S@@](C)=O)cc1

1: C1-O2-C3-C4 -180°; C5-C6-C7-C8 -77°; C6-C7-C8-O9 133°; C7-C8-C10-S11 -77°; C8-C10-S11-C12 -57°, 0.0
2: C1-O2-C3-C4 179°; C5-C6-C7-C8 75°; C6-C7-C8-O9 -124°; C7-C8-C10-S11 76°; C8-C10-S11-C12 -179°, 6.3
3: C1-O2-C3-C4 -1°; C5-C6-C7-C8 77°; C6-C7-C8-O9 -122°; C7-C8-C10-S11 76°; C8-C10-S11-C12 -179°, 6.5
4: C1-O2-C3-C4 -180°; C5-C6-C7-C8 -103°; C6-C7-C8-O9 -121°; C7-C8-C10-S11 75°; C8-C10-S11-C12 179°, 6.5

## NC(=O)c1ccc2nnsc2c1

1: H13-N1-C2-O3 161°; N1-C2-C4-C5 -21°, 0.0
2: H13-N1-C2-O3 159°; N1-C2-C4-C5 158°, 0.7

17
NC(=O)c1ccc2nnsc2c1 conformer 1, 0.0 kJ/mol
N 1.555 2.131 1.569
C 1.105 0.857 1.751
O 1.305 0.237 2.777
C 0.322 0.266 0.616
C -0.312 1.063 -0.362
C -1.030 0.489 -1.389
C -1.108 -0.907 -1.440
N -1.783 -1.630 -2.404
N -1.718 -2.887 -2.238
S -0.806 -3.331 -0.855
C -0.484 -1.701 -0.465
C 0.234 -1.115 0.581
H 1.633 2.516 0.647
H 2.176 2.483 2.276
H -0.269 2.140 -0.287
H -1.534 1.083 -2.136
H 0.712 -1.693 1.357

17
NC(=O)c1ccc2nnsc2c1 conformer 2, 0.7 kJ/mol
N 0.245 -2.869 -0.916
C 0.896 -1.699 -1.183
O 1.809 -1.629 -1.981
C 0.398 -0.486 -0.457
C 1.296 0.596 -0.334
C 0.929 1.753 0.312
C -0.369 1.836 0.833
N -0.891 2.928 1.498
N -2.095 2.777 1.867
S -2.738 1.246 1.428
C -1.271 0.771 0.697
C -0.890 -0.409 0.047
H -0.265 -2.975 -0.060
H 0.655 -3.695 -1.315
H 2.278 0.484 -0.770
H 1.606 2.587 0.421
H -1.594 -1.217 -0.087

## COC(=O)C/C=C/c1cccc(O)c1

1: C1-O2-C3-O4 1°; O2-C3-C5-C6 -165°; C3-C5-C6-C7 132°; C6-C7-C8-C9 -161°; C11-C12-O13-H25 -180°, 0.0
2: C1-O2-C3-O4 -1°; O2-C3-C5-C6 161°; C3-C5-C6-C7 -130°; C6-C7-C8-C9 -15°; C11-C12-O13-H25 -1°, 0.9
3: C1-O2-C3-O4 1°; O2-C3-C5-C6 60°; C3-C5-C6-C7 117°; C6-C7-C8-C9 173°; C11-C12-O13-H25 0°, 1.9
4: C1-O2-C3-O4 1°; O2-C3-C5-C6 67°; C3-C5-C6-C7 116°; C6-C7-C8-C9 12°; C11-C12-O13-H25 -180°, 2.6

## COC(=O)C/C=C\c1cccc(O)c1

1: C1-O2-C3-O4 2°; O2-C3-C5-C6 75°; C3-C5-C6-C7 103°; C6-C7-C8-C9 144°; C11-C12-O13-H25 -179°, 0.0
2: C1-O2-C3-O4 1°; O2-C3-C5-C6 77°; C3-C5-C6-C7 105°; C6-C7-C8-C9 -40°; C11-C12-O13-H25 179°, 5.5
3: C1-O2-C3-O4 0°; O2-C3-C5-C6 -170°; C3-C5-C6-C7 146°; C6-C7-C8-C9 38°; C11-C12-O13-H25 1°, 7.7
4: C1-O2-C3-O4 2°; O2-C3-C5-C6 96°; C3-C5-C6-C7 -116°; C6-C7-C8-C9 42°; C11-C12-O13-H25 1°, 7.9